Computed electron affinities of radicals (isolated molecules, 298.15 K, ±0.6 kcal/mol):

radical: anion | electron affinity (kcal/mol)
C#C[C](C=O)NC(=O)c1ccccc1: C#C[C-](C=O)NC(=O)c1ccccc1 | 52.0
C#CC(CC)[N]C(=O)c1ccccc1: C#CC(CC)[N-]C(=O)c1ccccc1 | 73.8
C#CC(CN)[N]C(=O)c1ccccc1: C#CC(CN)[N-]C(=O)c1ccccc1 | 76.5
[C]#CC(CC)NC(=O)c1ccccc1: [C-]#CC(CC)NC(=O)c1ccccc1 | 78.9
[C]#CC(CN)NC(=O)c1ccccc1: [C-]#CC(CN)NC(=O)c1ccccc1 | 81.2
C#CC(C=O)[N]C(=O)c1ccccc1: C#CC(C=O)[N-]C(=O)c1ccccc1 | 82.5
[C]#CC(C=O)NC(=O)c1ccccc1: [C-]#CC(C=O)NC(=O)c1ccccc1 | 85.0